Isomers, calculated (gas phase, 298.15 K):

C13H16N8O2 (±1.4 kJ/mol)

isomer	enthalpy above the lowest of these (kJ/mol)
O=C(NC1C[C@H]2NCN[C@@H]2C1)c1cncc(Oc2nnn[nH]2)c1	77
O=C(N[C@H]1C[C@H]2NCN[C@H]2C1)c1cncc(Oc2nnn[nH]2)c1	0
O=C(N[C@@H]1C[C@H]2NCN[C@H]2C1)c1cncc(Oc2nnn[nH]2)c1	10

C6H11NS (±1.5 kJ/mol)

isomer	enthalpy above the lowest of these (kJ/mol)
C1NC[C@H]2CC[C@H]2S1	0
CN(C)CC#CCS	118
C1C[C@H]2C[C@H]2SCN1	13

C8H13NO2 (±0.9 kJ/mol)

isomer	enthalpy above the lowest of these (kJ/mol)
C=C(C)/C(CCC(C)=O)=N\O	13
C=C(C)/C(CCC(C)=O)=N/O	0

C9H10OS2 (±0.9 kJ/mol)

isomer	enthalpy above the lowest of these (kJ/mol)
C[S@](=O)C1=C[C@H](c2cccs2)C1	0
C[S@](=O)C1=C[C@@H](c2cccs2)C1	2

C6H11NO2S (±0.8 kJ/mol)

isomer	enthalpy above the lowest of these (kJ/mol)
CC(=O)C/C=N/C[S@](C)=O	0
CC(=O)C/C=N\C[S@](C)=O	8

C6H10N2 (±0.8 kJ/mol)

isomer	enthalpy above the lowest of these (kJ/mol)
CC#C/C=N\CCN	1
CC#C/C=N/CCN	0

C6H6F6 (±0.9 kJ/mol)

isomer	enthalpy above the lowest of these (kJ/mol)
FC(F)(F)C/C=C/CC(F)(F)F	0
FC(F)(F)C/C=C\CC(F)(F)F	5

C9H9Cl2NO2 (±3 kJ/mol)

isomer	enthalpy above the lowest of these (kJ/mol)
O=C(O)[C@H](CCl)Nc1ccc(Cl)cc1	5
O=[N+]([O-])c1ccc(C[C@H](Cl)CCl)cc1	282
O=C(O)[C@H](NCCl)c1ccc(Cl)cc1	0